**Tautomeric equilibria (calculated, isolated molecules, 298.15 K, from a machine-learned potential, ±0.5 kcal/mol)**

{"tautomer_a": "C=C(O)OC=C(O)OCC(C)(C)C", "tautomer_b": "CC(=O)OCC(=O)OCC(C)(C)C", "delta_h_a_to_b_kcal_per_mol": -53.0, "delta_g_a_to_b_kcal_per_mol": -52.9, "b_at_equilibrium": ">99"}
{"tautomer_a": "C=C(O)OCC(=O)OCC(C)(C)C", "tautomer_b": "CC(=O)OCC(=O)OCC(C)(C)C", "delta_h_a_to_b_kcal_per_mol": -26.9, "delta_g_a_to_b_kcal_per_mol": -27.4, "b_at_equilibrium": ">99"}
{"tautomer_a": "CC(=O)OC=C(O)OCC(C)(C)C", "tautomer_b": "CC(=O)OCC(=O)OCC(C)(C)C", "delta_h_a_to_b_kcal_per_mol": -28.3, "delta_g_a_to_b_kcal_per_mol": -27.2, "b_at_equilibrium": ">99"}
{"tautomer_a": "C=C(O)OC=C(O)OC=CO", "tautomer_b": "CC(=O)OCC(=O)OCC=O", "delta_h_a_to_b_kcal_per_mol": -62.8, "delta_g_a_to_b_kcal_per_mol": -63.4, "b_at_equilibrium": ">99"}
{"tautomer_a": "CC(=O)OCC(=O)OC=CO", "tautomer_b": "CC(=O)OCC(=O)OCC=O", "delta_h_a_to_b_kcal_per_mol": -7.1, "delta_g_a_to_b_kcal_per_mol": -7.0, "b_at_equilibrium": ">99"}
{"tautomer_a": "CC(=O)OC=C(O)OCC=O", "tautomer_b": "CC(=O)OCC(=O)OCC=O", "delta_h_a_to_b_kcal_per_mol": -26.4, "delta_g_a_to_b_kcal_per_mol": -26.6, "b_at_equilibrium": ">99"}
{"tautomer_a": "CC(=O)OC=C(O)OC=CO", "tautomer_b": "CC(=O)OCC(=O)OCC=O", "delta_h_a_to_b_kcal_per_mol": -33.0, "delta_g_a_to_b_kcal_per_mol": -33.8, "b_at_equilibrium": ">99"}
{"tautomer_a": "CC(=O)OC=C(O)OCCCO", "tautomer_b": "CC(=O)OCC(=O)OCCCO", "delta_h_a_to_b_kcal_per_mol": -28.8, "delta_g_a_to_b_kcal_per_mol": -28.6, "b_at_equilibrium": ">99"}
{"tautomer_a": "C=C(O)OC=C(O)OCCCO", "tautomer_b": "CC(=O)OCC(=O)OCCCO", "delta_h_a_to_b_kcal_per_mol": -56.6, "delta_g_a_to_b_kcal_per_mol": -55.8, "b_at_equilibrium": ">99"}
{"tautomer_a": "C=C(O)OCC(=O)OCCCO", "tautomer_b": "CC(=O)OCC(=O)OCCCO", "delta_h_a_to_b_kcal_per_mol": -28.9, "delta_g_a_to_b_kcal_per_mol": -29.0, "b_at_equilibrium": ">99"}